# Dissociation curves of CP(C)C1C=C1 and thiophene (c1ccsc1), P···S, calculated (gas phase, molecules kept rigid in the shapes that they have in contact, zero with the same shapes far apart, from a machine-learned potential, ±0.4 kJ/mol)

distance (Å),interaction energy (kJ/mol)
3.41,-12
3.61,-17
3.81,-19
4.01,-18
4.21,-16
4.51,-13
4.81,-10
5.31,-7
5.81,-4
6.81,-2
7.81,-1
9.81,0